# Vibrations (computed, gas phase, harmonic)

## O=S(=O)(Nc1occc1OC(F)(F)F)c1sccc1CCO, C11H10F3NO5S2

Vibrational wavenumbers, cm⁻¹: 21, 31, 35, 53, 59, 96, 106, 114, 121, 151, 159, 188, 209, 232, 258, 295, 300, 337, 353, 376, 378, 432, 433, 455, 479, 501, 535, 544, 557, 571, 609, 628, 638, 653, 678, 695, 708, 715, 750, 754, 776, 846, 854, 866, 876, 900, 902, 907, 919, 933, 1033, 1047, 1068, 1069, 1100, 1121, 1125, 1175, 1192, 1201, 1220, 1253, 1260, 1297, 1300, 1302, 1315, 1373, 1389, 1400, 1422, 1434, 1436, 1468, 1482, 1486, 1521, 1548, 1568, 1692, 3032, 3052, 3097, 3111, 3210, 3250, 3275, 3299, 3377, 3779
Zero-point energy: 136.9 kcal/mol
Entropy at 298.15 K (vibrations below 60 cm^-1 counted as 60): 608.4 J/(mol K)
Rotational constants (GHz): 0.315, 0.260, 0.216

## C=CN1CCO[C@@H](C(N)=O)C1, C7H12N2O2

Vibrational wavenumbers, cm⁻¹: 41, 87, 133, 156, 204, 272, 275, 293, 321, 356, 401, 450, 501, 532, 568, 615, 635, 708, 737, 819, 833, 879, 922, 962, 999, 1015, 1034, 1093, 1095, 1119, 1130, 1171, 1193, 1239, 1275, 1285, 1314, 1330, 1358, 1375, 1387, 1414, 1423, 1432, 1467, 1490, 1498, 1504, 1610, 1683, 1768, 2966, 2968, 3014, 3018, 3092, 3122, 3122, 3167, 3178, 3266, 3607, 3750
Zero-point energy: 122.5 kcal/mol
Entropy at 298.15 K (vibrations below 60 cm^-1 counted as 60): 421.5 J/(mol K)
Rotational constants (GHz): 2.271, 0.686, 0.554

## O=[N+]([O-])COCOc1ccccc1, C8H9NO4

Vibrational wavenumbers, cm⁻¹: 27, 44, 50, 75, 129, 183, 274, 290, 347, 419, 430, 512, 517, 544, 575, 616, 656, 704, 711, 768, 794, 839, 902, 911, 971, 982, 1001, 1017, 1046, 1083, 1102, 1106, 1167, 1172, 1197, 1220, 1257, 1301, 1325, 1348, 1360, 1373, 1408, 1441, 1492, 1496, 1531, 1537, 1632, 1641, 1652, 3086, 3092, 3156, 3179, 3187, 3194, 3206, 3214, 3224
Zero-point energy: 106.8 kcal/mol
Entropy at 298.15 K (vibrations below 60 cm^-1 counted as 60): 448.7 J/(mol K)
Rotational constants (GHz): 2.532, 0.337, 0.328

## C#CC[C@@H]1COC(=O)[C@H]1C=C, C9H10O2

Vibrational wavenumbers, cm⁻¹: 50, 64, 75, 126, 189, 209, 250, 263, 334, 361, 412, 521, 536, 622, 649, 650, 665, 683, 716, 860, 878, 926, 936, 949, 998, 1012, 1054, 1076, 1106, 1137, 1158, 1207, 1220, 1257, 1262, 1302, 1329, 1340, 1371, 1377, 1420, 1468, 1480, 1531, 1696, 1850, 2175, 3030, 3043, 3052, 3062, 3088, 3134, 3146, 3159, 3242, 3460
Zero-point energy: 106.0 kcal/mol
Entropy at 298.15 K (vibrations below 60 cm^-1 counted as 60): 429.8 J/(mol K)
Rotational constants (GHz): 1.409, 0.963, 0.700

## C/N=N/CC(C)C, C5H12N2

Vibrational wavenumbers, cm⁻¹: 62, 75, 151, 196, 223, 253, 295, 329, 365, 425, 465, 627, 841, 911, 934, 961, 982, 994, 1055, 1088, 1161, 1163, 1204, 1226, 1263, 1317, 1373, 1390, 1408, 1417, 1424, 1481, 1485, 1486, 1495, 1500, 1512, 1518, 1620, 3021, 3029, 3031, 3037, 3040, 3084, 3102, 3107, 3112, 3119, 3127, 3136
Zero-point energy: 106.7 kcal/mol
Entropy at 298.15 K (vibrations below 60 cm^-1 counted as 60): 383.6 J/(mol K)
Rotational constants (GHz): 6.576, 1.256, 1.130

## CS[C@@H]1CCC[C@H](C)O1, C7H14OS

Vibrational wavenumbers, cm⁻¹: 72, 111, 147, 161, 168, 229, 254, 292, 337, 383, 436, 479, 494, 539, 742, 810, 826, 862, 903, 910, 954, 980, 984, 986, 1018, 1065, 1114, 1124, 1153, 1182, 1212, 1233, 1279, 1297, 1339, 1342, 1353, 1380, 1384, 1398, 1406, 1424, 1473, 1478, 1486, 1493, 1495, 1502, 1507, 2960, 2966, 3026, 3032, 3044, 3045, 3048, 3082, 3088, 3102, 3126, 3132, 3138, 3156
Zero-point energy: 127.4 kcal/mol
Entropy at 298.15 K (vibrations below 60 cm^-1 counted as 60): 409.9 J/(mol K)
Rotational constants (GHz): 2.175, 0.977, 0.720